**Reaction thermochemistry (calculated, isolated molecules, 298.15 K, ±1.2 kcal/mol)**

reaction	type	reaction enthalpy (kcal/mol)	ΔG (kcal/mol)
Cc1ccc(Cc2[nH]cnc2C(=O)O)c(C(=O)O)c1C=NO + O[N+](=O)[O-] (nitric acid) = Cc1cc([N+](=O)[O-])c(Cc2[nH]cnc2C(=O)O)c(C(=O)O)c1C=NO + O (water)	nitration of the aromatic ring with nitric acid	-19.8	-18.3